## Calculated conformers (gas phase, atoms numbered as in the SMILES, hydrogens last, from a machine-learned potential, ±0.1 kcal/mol)

### O=Cc1occc1CCO

conformer: shape, energy above the lowest (kcal/mol)
- 1: O1-C2-C3-O4 -174°; C6-C7-C8-C9 94°; C7-C8-C9-O10 57°; C8-C9-O10-H18 38°; hydrogen bond O10-H···O1 2.04 Å, 0.00
- 2: O1-C2-C3-O4 -177°; C6-C7-C8-C9 96°; C7-C8-C9-O10 -61°; C8-C9-O10-H18 68°, 1.28
- 3: O1-C2-C3-O4 -178°; C6-C7-C8-C9 100°; C7-C8-C9-O10 179°; C8-C9-O10-H18 -70°, 1.58
- 4: O1-C2-C3-O4 -176°; C6-C7-C8-C9 96°; C7-C8-C9-O10 -64°; C8-C9-O10-H18 173°, 1.61
- 5: O1-C2-C3-O4 -177°; C6-C7-C8-C9 100°; C7-C8-C9-O10 -175°; C8-C9-O10-H18 -171°, 2.30

### N[C@@H](NS(=O)(=O)c1nnn[nH]1)[C@@H]1CC(F)(F)CS1

- 1: H19-N1-C2-N3 67°; N1-C2-N3-S4 -119°; C2-N3-S4-O5 -51°; N3-S4-C7-N8 17°; N1-C2-C12-C13 174°, 0.00
- 2: H19-N1-C2-N3 -165°; N1-C2-N3-S4 -116°; C2-N3-S4-O5 -42°; N3-S4-C7-N8 -28°; N1-C2-C12-C13 -177°, 0.00
- 3: H19-N1-C2-N3 -59°; N1-C2-N3-S4 -119°; C2-N3-S4-O5 36°; N3-S4-C7-N8 50°; N1-C2-C12-C13 58°, 0.86
- 4: H19-N1-C2-N3 -58°; N1-C2-N3-S4 -108°; C2-N3-S4-O5 37°; N3-S4-C7-N8 44°; N1-C2-C12-C13 57°, 0.88
- 5: H19-N1-C2-N3 -57°; N1-C2-N3-S4 -97°; C2-N3-S4-O5 37°; N3-S4-C7-N8 45°; N1-C2-C12-C13 58°, 0.91

### N[C@@H](NS(=O)(=O)c1nnn[nH]1)[C@H]1CC(F)(F)CS1

- 1: H19-N1-C2-N3 63°; N1-C2-N3-S4 -96°; C2-N3-S4-O5 167°; N3-S4-C7-N8 58°; N1-C2-C12-C13 171°, 0.00
- 2: H19-N1-C2-N3 60°; N1-C2-N3-S4 -83°; C2-N3-S4-O5 157°; N3-S4-C7-N8 42°; N1-C2-C12-C13 171°, 0.79
- 3: H19-N1-C2-N3 65°; N1-C2-N3-S4 -79°; C2-N3-S4-O5 -177°; N3-S4-C7-N8 -33°; N1-C2-C12-C13 75°, 1.09
- 4: H19-N1-C2-N3 -170°; N1-C2-N3-S4 -123°; C2-N3-S4-O5 -45°; N3-S4-C7-N8 -1°; N1-C2-C12-C13 -54°, 1.13
- 5: H19-N1-C2-N3 -160°; N1-C2-N3-S4 -127°; C2-N3-S4-O5 -44°; N3-S4-C7-N8 -14°; N1-C2-C12-C13 -48°, 2.36